# Enthalpies of homolysis (calculated, gas phase, 298.15 K, ±0.02 eV)

## C=COC(=O)CC=O

bond: radicals formed; enthalpy of homolysis (eV)
- C-O: [CH]=C + [O]C(=O)CC=O; 4.420
- C-O: C=C[O] + O=[C]CC=O; 3.301
- C-C: C=CO[C]=O + [CH2]C=O; 3.655
- C-C: [CH2]C(=O)OC=C + [CH]=O; 3.344
- C-H: [CH]=COC(=O)CC=O + [H]; 4.954
- C-H: C=[C]OC(=O)CC=O + [H]; 4.915
- C-H: C=COC(=O)[CH]C=O + [H]; 3.930
- C-H: C=COC(=O)C[C]=O + [H]; 3.903

## FC(F)C1=NNCC1

- C-F: [F] + F[CH]C1=NNCC1; 4.524
- C-C: F[CH]F + [C]1=NNCC1; 4.657
- C-H: F[C](F)C1=NNCC1 + [H]; 4.498
- N-H: FC(F)C1=N[N]CC1 + [H]; 3.831
- C-H: FC(F)C1=NN[CH]C1 + [H]; 3.897
- C-H: FC(F)C1=NNC[CH]1 + [H]; 3.616

## [SiH3]C(Cl)Cl

- C-Si: [SiH3] + Cl[CH]Cl; 3.467
- C-Cl: [SiH3][CH]Cl + [Cl]; 3.231
- Si-H: [SiH2]C(Cl)Cl + [H]; 4.023
- C-H: [SiH3][C](Cl)Cl + [H]; 3.907

## CSCNCCO

- C-S: [CH3] + OCCNC[S]; 3.160
- C-S: C[S] + [CH2]NCCO; 2.875
- C-N: [CH2]SC + [NH]CCO; 3.294
- C-N: CSC[NH] + [CH2]CO; 3.682
- C-C: [CH2]NCSC + [CH2]O; 3.522
- C-O: [CH2]CNCSC + [OH]; 4.135
- C-H: [CH2]SCNCCO + [H]; 4.092
- C-H: CS[CH]NCCO + [H]; 3.889
- N-H: CSC[N]CCO + [H]; 4.159
- C-H: CSCN[CH]CO + [H]; 4.010
- C-H: CSCNC[CH]O + [H]; 4.062
- O-H: CSCNCC[O] + [H]; 4.566

## O=CCCCC[N+](=O)[O-]

- C-C: [CH]=O + [CH2]CCC[N+](=O)[O-]; 3.648
- C-C: [CH2]C=O + [CH2]CC[N+](=O)[O-]; 3.624
- C-C: [CH2]CC=O + [CH2]C[N+](=O)[O-]; 3.951
- C-C: [CH2]CCC=O + [CH2][N+](=O)[O-]; 3.959
- C-H: O=[C]CCCC[N+](=O)[O-] + [H]; 3.891
- C-H: O=C[CH]CCC[N+](=O)[O-] + [H]; 3.954
- C-H: O=CC[CH]CC[N+](=O)[O-] + [H]; 4.313
- C-H: O=CCC[CH]C[N+](=O)[O-] + [H]; 4.315
- C-H: O=CCCC[CH][N+](=O)[O-] + [H]; 4.220
- C-N: [CH2]CCCC=O + O=[N+][O-]; 2.726

## NC1CCCC(CO)N1

- C-N: [NH2] + OCC1CCC[CH]N1; 3.623
- C-C: NC1CCC[CH]N1 + [CH2]O; 3.540
- C-O: [CH2]C1CCCC(N)N1 + [OH]; 4.164
- N-H: [NH]C1CCCC(CO)N1 + [H]; 4.408
- C-H: N[C]1CCCC(CO)N1 + [H]; 3.967
- C-H: NC1[CH]CCC(CO)N1 + [H]; 4.343
- C-H: NC1C[CH]CC(CO)N1 + [H]; 4.291
- C-H: NC1CC[CH]C(CO)N1 + [H]; 4.340
- C-H: NC1CCC[C](CO)N1 + [H]; 3.941
- C-H: NC1CCCC([CH]O)N1 + [H]; 4.082
- O-H: NC1CCCC(C[O])N1 + [H]; 4.569
- N-H: NC1CCCC(CO)[N]1 + [H]; 4.171

## CNc1coc(Cl)n1

- C-N: [CH3] + [NH]c1coc(Cl)n1; 3.038
- C-N: C[NH] + Clc1n[c]co1; 4.703
- C-Cl: CNc1co[c]n1 + [Cl]; 4.318
- C-H: [CH2]Nc1coc(Cl)n1 + [H]; 4.015
- N-H: C[N]c1coc(Cl)n1 + [H]; 3.730
- C-H: CNc1[c]oc(Cl)n1 + [H]; 4.969

## COCN1CC1C1CC1

- C-O: [CH3] + [O]CN1CC1C1CC1; 3.569
- C-O: C[O] + [CH2]N1CC1C1CC1; 3.672
- C-N: [CH2]OC + C1CC1C1C[N]1; 3.485
- C-C: COCN1[CH]C1 + [CH]1CC1; 4.605
- C-H: [CH2]OCN1CC1C1CC1 + [H]; 4.204
- C-H: CO[CH]N1CC1C1CC1 + [H]; 4.146
- C-H: COCN1[CH]C1C1CC1 + [H]; 4.555
- C-H: COCN1C[C]1C1CC1 + [H]; 4.496
- C-H: COCN1CC1[C]1CC1 + [H]; 4.608
- C-H: COCN1CC1C1[CH]C1 + [H]; 4.730